Reaction energies (computed, isolated molecules, 298.15 K, from a machine-learned potential, ±0.6 kcal/mol)

reaction	heat of reaction (kcal/mol)	ΔG (kcal/mol)
O=CC1CNC(=O)C1 + [H][H] → O=C1CC(CO)CN1	-18.4	-9.7
CN(C)c1cc(Cl)n[nH]1 + O[N+](=O)[O-] → CN(C)c1[nH]nc(Cl)c1[N+](=O)[O-] + O	-23.6	-21.6